# Heats of reaction, calculated (gas phase, 298.15 K, machine-learned potential, ±0.04 eV)

| reaction | ΔH (eV) | ΔG (eV) | log10 K |
| --- | --- | --- | --- |
| C#Cc1c[nH]c2cc(SC)ccc12 + nitric acid (O[N+](=O)[O-]) → C#Cc1c[nH]c2cc(SC)c([N+](=O)[O-])cc12 + water (O) | -1.148 | -1.071 | 18.1 |
| C#Cc1c[nH]c2cc(SC)ccc12 + nitric acid (O[N+](=O)[O-]) → C#Cc1c[nH]c2c([N+](=O)[O-])c(SC)ccc12 + water (O) | -1.201 | -1.110 | 18.8 |
| C#Cc1c[nH]c2cc(SC)ccc12 + methane (C) → acetylene (C#C) + CSc1ccc2c(C)c[nH]c2c1 | 0.395 | 0.379 | -6.4 |
| C#Cc1c[nH]c2cc(SC)ccc12 + hydrogen peroxide (OO) → C#Cc1c[nH]c2cc(S(C)=O)ccc12 + water (O) | -2.282 | -2.204 | 37.2 |
| C#Cc1c[nH]c2cc(SC)ccc12 + chlorine (ClCl) → C#Cc1c[nH]c2cc(SCCl)ccc12 + hydrogen chloride (Cl) | -1.208 | -1.161 | 19.6 |
| C#Cc1c[nH]c2cc(SC)ccc12 + hydrogen ([H][H]) → C=Cc1c[nH]c2cc(SC)ccc12 | -1.733 | -1.352 | 22.9 |
| C#Cc1c[nH]c2cc(SC)ccc12 + chlorine (ClCl) → C#Cc1c(Cl)[nH]c2cc(SC)ccc12 + hydrogen chloride (Cl) | -1.180 | -1.165 | 19.7 |
| C#Cc1c[nH]c2cc(SC)ccc12 + chlorine (ClCl) → C#Cc1c[nH]c2cc(SC)c(Cl)cc12 + hydrogen chloride (Cl) | -1.220 | -1.184 | 20.0 |
| CC(=O)Nc1cc2cccc(N)c2[nH]1 + methane (C) → ethane (CC) + Nc1cccc2cc(NC=O)[nH]c12 | 0.400 | 0.392 | -6.6 |
| CC(=O)Nc1cc2cccc(N)c2[nH]1 + nitric acid (O[N+](=O)[O-]) → CC(=O)Nc1cc2ccc([N+](=O)[O-])c(N)c2[nH]1 + water (O) | -1.506 | -1.424 | 24.1 |
| CC(=O)Nc1cc2cccc(N)c2[nH]1 + water (O) → acetic acid (CC(=O)O) + Nc1cc2cccc(N)c2[nH]1 | 0.257 | 0.170 | -2.9 |
| CC(=O)Nc1cc2cccc(N)c2[nH]1 + nitric acid (O[N+](=O)[O-]) → CC(=O)Nc1[nH]c2c(N)cccc2c1[N+](=O)[O-] + water (O) | -1.650 | -1.561 | 26.4 |
| CC(=O)Nc1cc2cccc(N)c2[nH]1 + chlorine (ClCl) → CC(=O)Nc1cc2c(Cl)ccc(N)c2[nH]1 + hydrogen chloride (Cl) | -1.320 | -1.299 | 22.0 |
| CC(=O)Nc1cc2cccc(N)c2[nH]1 + chlorine (ClCl) → Nc1cccc2cc(NC(=O)CCl)[nH]c12 + hydrogen chloride (Cl) | -1.148 | -1.093 | 18.5 |
| CC(=O)Nc1cc2cccc(N)c2[nH]1 + chlorine (ClCl) → CC(=O)Nc1cc2cc(Cl)cc(N)c2[nH]1 + hydrogen chloride (Cl) | -1.298 | -1.273 | 21.5 |
| O=NC(Br)CC(F)(F)F + chlorine (ClCl) → O=NC(Cl)(Br)CC(F)(F)F + hydrogen chloride (Cl) | -1.050 | -1.002 | 16.9 |
| O=NC(Br)CC(F)(F)F → O=NC=CC(F)(F)F + hydrogen bromide (Br) | 0.675 | 0.201 | -3.4 |
| O=NC(Br)CC(F)(F)F + hydrogen chloride (Cl) → O=NC(Cl)CC(F)(F)F + hydrogen bromide (Br) | 0.093 | 0.089 | -1.5 |
| O=NC(Br)CC(F)(F)F + ammonia (N) → NC(CC(F)(F)F)N=O + hydrogen bromide (Br) | -0.113 | -0.098 | 1.7 |
| O=NC(Br)CC(F)(F)F + methane (C) → CCC(Br)N=O + fluoroform (FC(F)F) | 0.213 | 0.141 | -2.4 |
| O=NC(Br)CC(F)(F)F + methane (C) → CC(Br)N=O + CC(F)(F)F | -0.118 | -0.195 | 3.3 |
| O=NC(Br)CC(F)(F)F + chlorine (ClCl) → O=NC(Br)C(Cl)C(F)(F)F + hydrogen chloride (Cl) | -0.934 | -0.895 | 15.1 |
| CC(=O)Nc1cccc(OCC(N)=O)c1 + water (O) → acetic acid (CC(=O)O) + NC(=O)COc1cccc(N)c1 | 0.065 | 0.022 | -0.4 |
| CC(=O)Nc1cccc(OCC(N)=O)c1 + chlorine (ClCl) → CC(=O)Nc1cccc(OC(Cl)C(N)=O)c1 + hydrogen chloride (Cl) | -1.185 | -1.146 | 19.4 |
| CC(=O)Nc1cccc(OCC(N)=O)c1 + methane (C) → ethane (CC) + NC(=O)COc1cccc(NC=O)c1 | 0.380 | 0.374 | -6.3 |
| CC(=O)Nc1cccc(OCC(N)=O)c1 + chlorine (ClCl) → NC(=O)COc1cccc(NC(=O)CCl)c1 + hydrogen chloride (Cl) | -1.165 | -1.103 | 18.7 |
| CC(=O)Nc1cccc(OCC(N)=O)c1 + nitric acid (O[N+](=O)[O-]) → CC(=O)Nc1ccc([N+](=O)[O-])c(OCC(N)=O)c1 + water (O) | -1.160 | -1.049 | 17.7 |
| CC(=O)Nc1cccc(OCC(N)=O)c1 + nitric acid (O[N+](=O)[O-]) → CC(=O)Nc1cccc(OCC(N)=O)c1[N+](=O)[O-] + water (O) | -1.135 | -1.014 | 17.1 |
| CC(=O)Nc1cccc(OCC(N)=O)c1 + chlorine (ClCl) → CC(=O)Nc1cccc(OCC(N)=O)c1Cl + hydrogen chloride (Cl) | -1.238 | -1.197 | 20.2 |
| CC(=O)Nc1cccc(OCC(N)=O)c1 + water (O) → CC(=O)Nc1cccc(OCC(=O)O)c1 + ammonia (N) | 0.178 | 0.205 | -3.5 |